## Calculated bond dissociation enthalpy by substituent (isolated molecules, 298.15 K, machine-learned potential, ±2 kJ/mol)

{"substituent": "4-aminophenyl", "molecule": "N#CC(O)(CB(O)O)c1ccc(N)cc1", "product": "N#C[C](O)c1ccc(N)cc1 + [CH2]B(O)O", "bond_dissociation_enthalpy_kj_per_mol": 275.5}
{"substituent": "dihydroxyboryl", "molecule": "N#CC(O)(CB(O)O)B(O)O", "product": "N#C[C](O)B(O)O + [CH2]B(O)O", "bond_dissociation_enthalpy_kj_per_mol": 282.8}
{"substituent": "dimethylphosphino", "molecule": "CP(C)C(O)(C#N)CB(O)O", "product": "CP(C)[C](O)C#N + [CH2]B(O)O", "bond_dissociation_enthalpy_kj_per_mol": 304.8}
{"substituent": "isopropyl", "molecule": "CC(C)C(O)(C#N)CB(O)O", "product": "CC(C)[C](O)C#N + [CH2]B(O)O", "bond_dissociation_enthalpy_kj_per_mol": 313.0}
{"substituent": "H", "molecule": "N#CC(O)CB(O)O", "product": "N#C[CH]O + [CH2]B(O)O", "bond_dissociation_enthalpy_kj_per_mol": 316.8}
{"substituent": "ethyl", "molecule": "CCC(O)(C#N)CB(O)O", "product": "CC[C](O)C#N + [CH2]B(O)O", "bond_dissociation_enthalpy_kj_per_mol": 316.9}
{"substituent": "trifluoromethoxy", "molecule": "N#CC(O)(CB(O)O)OC(F)(F)F", "product": "N#C[C](O)OC(F)(F)F + [CH2]B(O)O", "bond_dissociation_enthalpy_kj_per_mol": 343.8}

{"substituent": "dimethylamino", "molecule": "C#Cc1ccc2ccc(N(C)C)cc2n1", "product": "C#Cc1ccc2[c]cc(N(C)C)cc2n1 + [H]", "bond_dissociation_enthalpy_kj_per_mol": 471.2}
{"substituent": "isopropyl", "molecule": "C#Cc1ccc2ccc(C(C)C)cc2n1", "product": "C#Cc1ccc2[c]cc(C(C)C)cc2n1 + [H]", "bond_dissociation_enthalpy_kj_per_mol": 471.5}
{"substituent": "cyclopropyl", "molecule": "C#Cc1ccc2ccc(C3CC3)cc2n1", "product": "C#Cc1ccc2[c]cc(C3CC3)cc2n1 + [H]", "bond_dissociation_enthalpy_kj_per_mol": 471.8}
{"substituent": "ethyl", "molecule": "C#Cc1ccc2ccc(CC)cc2n1", "product": "C#Cc1ccc2[c]cc(CC)cc2n1 + [H]", "bond_dissociation_enthalpy_kj_per_mol": 471.8}
{"substituent": "methyl", "molecule": "C#Cc1ccc2ccc(C)cc2n1", "product": "C#Cc1ccc2[c]cc(C)cc2n1 + [H]", "bond_dissociation_enthalpy_kj_per_mol": 471.9}
{"substituent": "hydroxymethyl", "molecule": "C#Cc1ccc2ccc(CO)cc2n1", "product": "C#Cc1ccc2[c]cc(CO)cc2n1 + [H]", "bond_dissociation_enthalpy_kj_per_mol": 472.2}
{"substituent": "amino", "molecule": "C#Cc1ccc2ccc(N)cc2n1", "product": "C#Cc1ccc2[c]cc(N)cc2n1 + [H]", "bond_dissociation_enthalpy_kj_per_mol": 472.3}
{"substituent": "phenyl", "molecule": "C#Cc1ccc2ccc(-c3ccccc3)cc2n1", "product": "C#Cc1ccc2[c]cc(-c3ccccc3)cc2n1 + [H]", "bond_dissociation_enthalpy_kj_per_mol": 472.3}
{"substituent": "acetyl", "molecule": "C#Cc1ccc2ccc(C(C)=O)cc2n1", "product": "C#Cc1ccc2[c]cc(C(C)=O)cc2n1 + [H]", "bond_dissociation_enthalpy_kj_per_mol": 472.4}
{"substituent": "H", "molecule": "C#Cc1ccc2ccccc2n1", "product": "C#Cc1ccc2[c]cccc2n1 + [H]", "bond_dissociation_enthalpy_kj_per_mol": 472.6}
{"substituent": "acetamido", "molecule": "C#Cc1ccc2ccc(NC(C)=O)cc2n1", "product": "C#Cc1ccc2[c]cc(NC(C)=O)cc2n1 + [H]", "bond_dissociation_enthalpy_kj_per_mol": 472.7}
{"substituent": "mercapto", "molecule": "C#Cc1ccc2ccc(S)cc2n1", "product": "C#Cc1ccc2[c]cc(S)cc2n1 + [H]", "bond_dissociation_enthalpy_kj_per_mol": 472.9}
{"substituent": "formyl", "molecule": "C#Cc1ccc2ccc(C=O)cc2n1", "product": "C#Cc1ccc2[c]cc(C=O)cc2n1 + [H]", "bond_dissociation_enthalpy_kj_per_mol": 473.0}
{"substituent": "carbamoyl", "molecule": "C#Cc1ccc2ccc(C(N)=O)cc2n1", "product": "C#Cc1ccc2[c]cc(C(N)=O)cc2n1 + [H]", "bond_dissociation_enthalpy_kj_per_mol": 473.3}
{"substituent": "ethynyl", "molecule": "C#Cc1ccc2ccc(C#C)nc2c1", "product": "C#Cc1c[c]c2ccc(C#C)nc2c1 + [H]", "bond_dissociation_enthalpy_kj_per_mol": 473.5}
{"substituent": "hydroxy", "molecule": "C#Cc1ccc2ccc(O)cc2n1", "product": "C#Cc1ccc2[c]cc(O)cc2n1 + [H]", "bond_dissociation_enthalpy_kj_per_mol": 473.5}
{"substituent": "methoxycarbonyl", "molecule": "C#Cc1ccc2ccc(C(=O)OC)cc2n1", "product": "C#Cc1ccc2[c]cc(C(=O)OC)cc2n1 + [H]", "bond_dissociation_enthalpy_kj_per_mol": 473.7}
{"substituent": "acetoxy", "molecule": "C#Cc1ccc2ccc(OC(C)=O)cc2n1", "product": "C#Cc1ccc2[c]cc(OC(C)=O)cc2n1 + [H]", "bond_dissociation_enthalpy_kj_per_mol": 474.0}
{"substituent": "fluoro", "molecule": "C#Cc1ccc2ccc(F)cc2n1", "product": "C#Cc1ccc2[c]cc(F)cc2n1 + [H]", "bond_dissociation_enthalpy_kj_per_mol": 474.5}
{"substituent": "cyano", "molecule": "C#Cc1ccc2ccc(C#N)cc2n1", "product": "C#Cc1ccc2[c]cc(C#N)cc2n1 + [H]", "bond_dissociation_enthalpy_kj_per_mol": 475.1}